Conformers of O=C(/C=C\C(F)F)OC[N+](=O)[O-] (calculated, isolated molecules, atoms numbered as in the SMILES, hydrogens last, from a machine-learned potential, ±0.4 kJ/mol)

| conformer | shape | energy above the lowest (kJ/mol) |
| --- | --- | --- |
| 1 | O1-C2-C3-C4 -6°; C3-C4-C5-F6 -135°; O1-C2-O8-C9 5°; C2-O8-C9-N10 78°; O8-C9-N10-O11 -3° | 0.0 |
| 2 | O1-C2-C3-C4 173°; C3-C4-C5-F6 100°; O1-C2-O8-C9 6°; C2-O8-C9-N10 79°; O8-C9-N10-O11 -5° | 8.9 |
| 3 | O1-C2-C3-C4 0°; C3-C4-C5-F6 -126°; O1-C2-O8-C9 0°; C2-O8-C9-N10 180°; O8-C9-N10-O11 -90° | 18.5 |